Calculated reaction enthalpies from bond strengths (gas phase, 298.15 K, bond dissociation enthalpies in kcal/mol, ±0.4 kcal/mol)

NC(=O)NF + C -> CF + NC(N)=O
Broken: F-N in NC(=O)NF 66.5, C-H in C 104.7
Formed: F-C in CF 110.3, N-H in NC(N)=O 108.6
ΔH = 171.2 - 218.9 = -47.7 kcal/mol

O=[N+]([O-])c1csc(F)n1 + [H][H] -> F + O=[N+]([O-])c1cscn1
Broken: F-C in O=[N+]([O-])c1csc(F)n1 123.3, H-H in [H][H] 104.1
Formed: F-H in F 136.3, C-H in O=[N+]([O-])c1cscn1 112.9
ΔH = 227.4 - 249.2 = -21.8 kcal/mol